Enthalpies of isomers, calculated (gas phase, 298.15 K, from a machine-learned potential, ±0.01 eV)

C7H11ClO3

isomer: enthalpy above the lowest of these (eV)
COC(=O)[C@@H]1OCCC[C@H]1Cl: 0.000
COC(=O)[C@@H]1OCCC[C@@H]1Cl: 0.034

C13H22F3N

FC(F)(F)[C@@H]1CCCNC[C@H]2CCCCC[C@H]21: 0.000
FC(F)(F)[C@@H]1CCCNC[C@@H]2CCCCC[C@@H]21: 0.038
FC(F)(F)[C@@H]1CCCNC[C@H]2CCCCC[C@@H]21: 0.047
FC(F)(F)[C@@H]1CCCNC[C@@H]2CCCCC[C@H]21: 0.097